**Calculated geometry and vibrations of O=C(/C=C/[N+](=O)[O-])OCc1ccc([N+](=O)[O-])cc1, C10H8N2O6 (gas phase, Å, at the energy minimum)**

Vibrational wavenumbers, cm⁻¹: 15, 21, 33, 51, 61, 89, 106, 133, 156, 200, 242, 263, 288, 309, 363, 397, 417, 431, 528, 531, 572, 639, 641, 658, 691, 712, 767, 770, 780, 823, 853, 871, 887, 904, 925, 985, 988, 991, 1000, 1008, 1036, 1038, 1124, 1133, 1183, 1198, 1243, 1268, 1290, 1326, 1339, 1351, 1386, 1387, 1411, 1451, 1499, 1536, 1590, 1597, 1654, 1658, 1708, 1784, 3095, 3158, 3189, 3207, 3234, 3237, 3237, 3260
Zero-point energy: 478 kJ/mol
Entropy at 298.15 K (vibrations below 60 cm^-1 counted as 60): 543.4 J/(mol K)
Rotational constants (GHz): 0.848, 0.148, 0.140

26
O=C(/C=C/[N+](=O)[O-])OCc1ccc([N+](=O)[O-])cc1
O -0.974 -0.136 2.091
C -1.476 -0.810 1.228
C -1.718 -2.270 1.322
C -1.409 -2.901 2.447
N -1.635 -4.335 2.575
O -1.336 -4.822 3.657
O -2.096 -4.945 1.623
O -1.903 -0.346 0.046
C -1.693 1.067 -0.177
C -0.305 1.329 -0.683
C -0.010 1.119 -2.030
C 1.269 1.341 -2.518
C 2.241 1.779 -1.633
N 3.599 2.024 -2.140
O 4.438 2.414 -1.342
O 3.803 1.821 -3.327
C 1.982 1.998 -0.289
C 0.697 1.767 0.183
H -2.141 -2.797 0.481
H -0.987 -2.450 3.330
H -2.437 1.331 -0.922
H -1.884 1.603 0.749
H -0.788 0.780 -2.702
H 1.519 1.188 -3.556
H 2.773 2.340 0.358
H 0.470 1.913 1.229